**Geometry, calculated (isolated molecules, Å, at the energy minimum)**

C[C@@H](NS(=O)(=O)[C@@H]1C[C@H]2OCCC[C@@H]2N1)Oc1nnsn1, C10H17N5O4S2:

38
C[C@@H](NS(=O)(=O)[C@@H]1C[C@H]2OCCC[C@@H]2N1)Oc1nnsn1
H 1.264 1.761 0.345
H -0.011 -4.500 2.153
H -1.489 0.002 0.811
C 0.318 2.309 0.319
H 1.281 4.220 -0.066
N 0.367 1.013 3.751
S -0.428 -2.130 -1.403
H -1.655 2.038 -0.450
N -0.898 0.099 -0.002
H 1.729 2.897 -2.072
H 0.726 4.290 -2.515
C -0.261 1.295 -1.862
O -0.238 2.516 -2.556
H -1.182 -3.635 0.100
S 1.946 0.608 3.471
N 1.647 -0.774 2.679
H -0.939 -0.251 -3.271
O 0.925 -1.734 -1.631
C 0.853 -3.936 1.804
C 0.742 3.360 -1.951
H -2.431 -1.009 -1.026
N -0.406 0.114 3.240
O -0.335 -1.864 2.078
H 1.239 -2.082 0.748
H 0.017 2.513 1.347
H 0.742 0.847 -1.858
C 0.403 -2.673 1.112
H -2.209 0.775 -2.585
N -0.456 -2.943 0.015
C 0.469 3.615 -0.472
H 1.426 -4.548 1.111
O -1.139 -2.954 -2.327
C -0.707 1.483 -0.425
H -0.449 4.200 -0.380
C -1.412 -0.642 -1.150
H 1.476 -3.682 2.658
C -1.260 0.281 -2.378
C 0.336 -0.878 2.642

Rotational constants (GHz): 0.309, 0.271, 0.162

CC(=O)Nc1ccccc1C(=O)CS(N)(=O)=O, C10H12N2O4S:

29
CC(=O)Nc1ccccc1C(=O)CS(N)(=O)=O
H 0.756 -2.985 1.604
C -0.576 -0.993 -1.522
H -3.224 -2.250 -2.464
C 1.091 3.536 -0.638
C -0.930 0.477 -1.316
O -1.944 0.904 -1.837
C 0.798 0.988 0.501
O 2.620 -0.667 2.011
C 1.896 3.135 0.426
H -0.114 -2.092 2.841
H -3.421 -0.792 -1.638
C 1.459 -0.984 1.859
N 0.554 -0.238 1.133
C 0.016 1.368 -0.605
H 1.548 -2.660 3.155
H -0.567 -1.201 -2.591
H 2.354 1.586 1.840
N -3.201 -1.780 -1.570
H 2.638 3.812 0.826
H 1.203 4.519 -1.071
C 0.150 2.657 -1.139
H -0.387 -0.609 1.086
S -1.809 -2.048 -0.782
O -1.436 -3.400 -1.022
C 1.749 1.883 1.001
H 0.375 -1.279 -1.080
H -0.485 2.931 -1.969
O -1.980 -1.555 0.554
C 0.870 -2.259 2.409

Rotational constants (GHz): 0.615, 0.360, 0.241

Cc1ccc(C#CC(F)(F)F)cc1Cl, C10H6ClF3:

20
Cc1ccc(C#CC(F)(F)F)cc1Cl
Cl -2.759 1.291 1.883
C -2.102 0.591 -0.648
C 1.828 -0.528 0.508
C -0.392 0.331 1.070
H 0.797 -0.638 -1.954
C -3.486 0.987 -1.056
H -0.097 0.423 2.104
F 4.448 -1.154 2.558
C 0.103 -0.265 -1.216
H -1.490 0.016 -2.612
C -1.670 0.692 0.677
H -3.627 0.835 -2.123
C -1.183 0.105 -1.579
F 4.579 -2.476 0.863
C 0.506 -0.153 0.116
F 5.211 -0.427 0.681
H -4.232 0.403 -0.518
C 2.944 -0.844 0.835
C 4.295 -1.225 1.234
H -3.674 2.035 -0.824

Rotational constants (GHz): 1.473, 0.213, 0.193

c1cc2c(cc1/N=N/[C@@]13COC[C@@H]1SC3)NCCC2, C14H17N3OS:

36
c1cc2c(cc1/N=N/[C@@]13COC[C@@H]1SC3)NCCC2
H -1.096 1.723 2.322
H 2.864 0.283 -1.592
H 4.786 1.713 1.009
C -0.253 0.526 0.764
H 2.918 4.048 0.423
C 1.973 2.200 0.909
H 5.189 3.245 0.233
H 0.896 3.222 2.439
N -1.493 -1.111 -0.158
H -4.305 -0.787 -1.217
H -2.846 -1.149 -2.182
C 4.055 1.885 -0.988
C 3.160 3.130 0.967
C 1.958 1.120 0.004
H 0.812 -0.540 -0.755
C 4.404 2.499 0.356
H 3.343 3.422 2.002
C -2.722 -1.894 -0.165
H -2.432 -3.660 -2.516
N -1.438 -0.269 0.757
C 0.838 0.292 -0.065
H -4.559 -1.635 1.046
H 4.934 1.437 -1.448
H -3.046 -1.547 1.988
H -1.425 -3.721 -0.330
C -3.538 -1.998 1.133
S -3.422 -3.825 1.124
N 3.072 0.838 -0.780
C 0.873 2.398 1.736
C -0.241 1.572 1.680
C -3.532 -1.526 -1.415
O -4.150 -2.725 -1.840
H -3.644 -4.697 -1.711
H 3.684 2.669 -1.660
C -3.155 -3.727 -1.694
C -2.465 -3.410 -0.376

Rotational constants (GHz): 0.942, 0.138, 0.130

C=Cc1nccc(B(O)O)n1, C6H7BN2O2:

18
C=Cc1nccc(B(O)O)n1
O 0.673 1.137 -2.941
C -0.337 0.939 -0.634
N 0.381 -0.195 -0.505
H 1.659 -2.342 -0.116
B -0.163 1.670 -2.021
H -0.675 3.172 -3.130
H -1.728 2.292 0.298
H -1.793 0.907 2.403
O -0.854 2.814 -2.258
H 1.057 0.328 -2.578
N -0.479 -0.500 1.694
H 1.677 -3.772 1.876
C 1.070 -2.098 0.758
C -1.183 0.617 1.557
C -1.150 1.385 0.398
C 1.079 -2.874 1.843
H 0.486 -2.615 2.708
C 0.279 -0.865 0.648

Rotational constants (GHz): 2.418, 0.691, 0.538

C=CC(=S)CNC(C)=O, C6H9NOS:

18
C=CC(=S)CNC(C)=O
C -1.015 1.157 0.103
H -0.104 3.109 0.427
H -1.811 3.115 -0.066
C -0.851 2.625 -0.198
H -0.562 2.730 -1.242
H 2.107 -2.259 -1.146
H 0.698 1.198 1.216
H -0.801 -1.230 -1.262
S 2.533 -1.707 1.549
N -0.052 0.614 0.893
C 1.187 -1.826 -0.776
C 0.132 -1.669 -1.590
H 0.030 -0.905 2.321
H 0.201 -1.976 -2.624
O -1.940 0.504 -0.351
C 1.204 -1.456 0.634
H -0.939 -1.231 0.870
C -0.016 -0.791 1.241

Rotational constants (GHz): 2.352, 0.813, 0.682